# Conformers of SCS (calculated, gas phase, atoms numbered as in the SMILES, hydrogens last, machine-learned potential, ±0.4 kJ/mol)

| conformer | shape | energy above the lowest (kJ/mol) |
| --- | --- | --- |
| 1 | H4-S1-C2-S3 -56°; S1-C2-S3-H7 -56° | 0.0 |
| 2 | H4-S1-C2-S3 174°; S1-C2-S3-H7 -65° | 3.9 |
| 3 | H4-S1-C2-S3 -68°; S1-C2-S3-H7 68° | 3.9 |
| 4 | H4-S1-C2-S3 179°; S1-C2-S3-H7 -180° | 13.9 |

7
SCS conformer 1, 0.0 kJ/mol
S -1.48 -0.30 -0.46
C -0.03 0.51 0.25
S 1.52 -0.40 0.11
H -0.97 -0.45 -1.69
H -0.28 0.68 1.30
H 0.14 1.47 -0.22
H 1.09 -1.52 0.70

7
SCS conformer 2, 3.9 kJ/mol
S -0.43 0.92 -1.12
C 0.19 0.09 0.37
S 1.07 -1.41 -0.09
H -1.13 1.87 -0.48
H -0.63 -0.14 1.05
H 0.92 0.71 0.88
H 0.01 -2.05 -0.60

7
SCS conformer 3, 3.9 kJ/mol
S 0.23 0.52 -1.54
C -0.41 -0.42 -0.13
S 0.77 -0.84 1.17
H 0.47 1.64 -0.85
H -1.27 0.08 0.29
H -0.74 -1.38 -0.54
H 0.95 0.41 1.61

7
SCS conformer 4, 13.9 kJ/mol
S -0.76 0.76 -1.34
C -0.08 -0.03 0.15
S 1.64 -0.43 -0.26
H -1.99 0.94 -0.83
H -0.63 -0.93 0.38
H -0.11 0.67 0.98
H 1.93 -0.97 0.93